Relaxed molecules: computed positions (Å); atoms in the order of the SMILES, hydrogens last

COC(=O)[C@H]1NC(=O)[C@H]1CC(C)=O

24
COC(=O)[C@H]1NC(=O)[C@H]1CC(C)=O
C -0.889 -1.383 2.783
O -1.233 -1.482 1.397
C -1.170 -0.330 0.727
O -0.948 0.741 1.236
C -1.395 -0.551 -0.751
N -2.317 0.386 -1.378
C -1.420 0.887 -2.283
O -1.508 1.700 -3.162
C -0.292 0.015 -1.704
C 0.855 0.810 -1.122
C 1.751 -0.013 -0.227
C 2.890 0.715 0.430
O 1.534 -1.190 -0.028
H -1.030 -2.377 3.189
H 0.149 -1.074 2.881
H -1.531 -0.664 3.283
H -1.627 -1.598 -0.932
H -3.303 0.545 -1.255
H 0.063 -0.743 -2.398
H 0.489 1.658 -0.539
H 1.453 1.229 -1.934
H 3.462 1.280 -0.305
H 2.482 1.430 1.144
H 3.534 0.009 0.946

CC(=O)O[C@H]1C=COC1

17
CC(=O)O[C@H]1C=COC1
C -1.175 2.677 0.131
C -1.180 1.183 0.250
O -1.988 0.532 0.864
O -0.146 0.640 -0.417
C -0.099 -0.808 -0.383
C 1.009 -1.261 -1.274
C 1.993 -1.726 -0.504
O 1.741 -1.728 0.828
C 0.358 -1.346 0.974
H -0.254 3.073 0.554
H -1.205 2.962 -0.919
H -2.032 3.084 0.656
H -1.088 -1.171 -0.648
H 1.026 -1.166 -2.345
H 2.967 -2.096 -0.781
H 0.283 -0.611 1.768
H -0.208 -2.237 1.242